Geometry and vibrations (calculated, isolated molecules, Å, at the energy minimum):

C[C@]1(OC[N+](=O)[O-])N[C@H](C#N)[C@H](C#N)[C@@H]2N[C@@H]21, C9H11N5O3

28
C9H11N5O3
C 0.3004 0.6426 2.2362
C 0.4346 0.0609 0.8420
O 1.7877 0.1864 0.3620
C 2.2298 1.4586 0.1111
N 2.3765 1.7335 -1.3804
O 2.8062 2.8419 -1.6424
O 2.0930 0.8655 -2.1831
N -0.4597 0.7602 -0.0516
C -0.7312 0.0516 -1.2910
C -1.4354 0.9373 -2.2233
N -2.0117 1.6172 -2.9589
C -1.4900 -1.2759 -1.0821
C -2.8757 -1.0383 -0.6693
N -3.9620 -0.8231 -0.3381
C -0.7379 -2.1008 -0.0444
N -1.0891 -1.8468 1.3507
C 0.2280 -1.4420 0.8726
H 1.0494 0.1981 2.8884
H 0.4359 1.7227 2.2238
H -0.6884 0.4163 2.6293
H 1.5645 2.2448 0.4546
H 3.2364 1.5964 0.4961
H -1.3157 1.0261 0.4192
H 0.2330 -0.1957 -1.7357
H -1.5089 -1.8145 -2.0302
H -0.5265 -3.1212 -0.3322
H -1.0427 -2.6959 1.8990
H 1.0995 -2.0058 1.1778

Frequencies (harmonic, cm-1): 21, 42, 50, 80, 109, 114, 137, 155, 197, 234, 250, 279, 304, 319, 347, 369, 386, 407, 461, 492, 524, 558, 561, 598, 635, 650, 666, 713, 800, 807, 814, 878, 892, 909, 933, 956, 981, 1006, 1044, 1059, 1094, 1101, 1134, 1158, 1165, 1195, 1196, 1225, 1257, 1290, 1301, 1313, 1326, 1366, 1376, 1381, 1408, 1414, 1421, 1466, 1476, 1495, 1504, 1521, 1634, 2297, 2302, 3053, 3078, 3093, 3100, 3137, 3146, 3168, 3173, 3177, 3536, 3542
Zero-point energy: 134.0 kcal/mol
Entropy at 298.15 K (vibrations below 60 cm^-1 counted as 60): 525.3 J/(mol K)
Rotational constants (GHz): 0.722, 0.408, 0.307

C[C@]1(OC[N+](=O)[O-])N[C@H](C#N)[C@@H](C#N)[C@@H]2N[C@@H]21, C9H11N5O3

28
C9H11N5O3
C 1.6202 -0.3267 1.4559
C 0.4537 0.0525 0.5660
O -0.7663 0.2776 1.2845
C -1.1934 -0.7483 2.0864
N -0.7266 -0.5880 3.5286
O -0.9950 -1.5326 4.2519
O -0.1657 0.4369 3.8597
N 0.2201 -1.0233 -0.3789
C -0.7315 -0.6772 -1.4203
C -1.0441 -1.8751 -2.2079
N -1.2526 -2.8096 -2.8546
C -0.2495 0.4647 -2.3492
C -1.3736 0.9712 -3.1375
N -2.2787 1.3852 -3.7254
C 0.3770 1.5857 -1.5303
N 1.7601 1.3357 -1.1184
C 0.7103 1.3847 -0.1014
H 1.7714 0.4336 2.2171
H 2.5158 -0.4030 0.8418
H 1.4508 -1.2885 1.9381
H -0.8462 -1.7305 1.7754
H -2.2769 -0.7267 2.1588
H 1.0963 -1.3444 -0.7713
H -1.6461 -0.3457 -0.9268
H 0.5031 0.0723 -3.0351
H 0.1139 2.5873 -1.8410
H 2.2987 2.1928 -1.1254
H 0.6547 2.2395 0.5593

Frequencies (harmonic, cm-1): 32, 40, 50, 78, 103, 126, 146, 168, 187, 230, 277, 291, 314, 330, 340, 382, 391, 409, 465, 508, 531, 545, 564, 573, 585, 593, 673, 712, 752, 808, 862, 890, 904, 933, 951, 979, 981, 1000, 1036, 1080, 1106, 1114, 1140, 1166, 1173, 1196, 1213, 1225, 1258, 1272, 1282, 1299, 1310, 1341, 1375, 1378, 1409, 1417, 1418, 1472, 1486, 1497, 1506, 1518, 1633, 2295, 2301, 3054, 3066, 3082, 3098, 3133, 3158, 3168, 3171, 3179, 3536, 3541
Zero-point energy: 134.1 kcal/mol
Entropy at 298.15 K (vibrations below 60 cm^-1 counted as 60): 524.7 J/(mol K)
Rotational constants (GHz): 0.811, 0.300, 0.264

Cc1ccc([C@H](O)Cc2ccncc2)cc1, C14H15NO

31
C14H15NO
C 1.6858 0.0100 3.9426
C 1.3678 0.3319 2.5099
C 1.7095 -0.5471 1.4846
C 1.4392 -0.2354 0.1563
C 0.8123 0.9607 -0.1781
C 0.4465 1.2649 -1.6085
O 0.6963 2.6217 -1.9525
C -1.0435 1.0453 -1.8790
C -1.4433 -0.3877 -1.6882
C -1.3316 -1.3105 -2.7247
C -1.6659 -2.6393 -2.4946
N -2.0968 -3.1043 -1.3194
C -2.2029 -2.2144 -0.3290
C -1.8921 -0.8669 -0.4606
C 0.4694 1.8464 0.8433
C 0.7455 1.5341 2.1678
H 2.6602 0.4121 4.2229
H 1.7122 -1.0657 4.1061
H 0.9456 0.4409 4.6148
H 2.1876 -1.4874 1.7264
H 1.7023 -0.9370 -0.6255
H 1.0179 0.5982 -2.2642
H 1.5968 2.8303 -1.6934
H -1.2433 1.3624 -2.9028
H -1.6076 1.6946 -1.2087
H -0.9933 -0.9999 -3.7048
H -1.5866 -3.3667 -3.2925
H -2.5531 -2.6007 0.6197
H -1.9895 -0.2024 0.3875
H -0.0160 2.7812 0.5944
H 0.4706 2.2305 2.9499

Frequencies (harmonic, cm-1): 24, 31, 37, 46, 93, 98, 178, 188, 269, 282, 320, 344, 348, 386, 403, 412, 420, 520, 555, 568, 616, 649, 678, 729, 737, 760, 815, 829, 836, 858, 862, 887, 962, 969, 979, 990, 1002, 1009, 1009, 1030, 1039, 1065, 1082, 1092, 1104, 1130, 1156, 1199, 1228, 1238, 1243, 1247, 1266, 1276, 1312, 1332, 1344, 1368, 1389, 1406, 1418, 1445, 1447, 1494, 1497, 1502, 1532, 1554, 1610, 1624, 1649, 1665, 3001, 3039, 3054, 3106, 3109, 3128, 3167, 3168, 3170, 3170, 3184, 3185, 3188, 3191, 3830
Zero-point energy: 162.1 kcal/mol
Entropy at 298.15 K (vibrations below 60 cm^-1 counted as 60): 506.2 J/(mol K)
Rotational constants (GHz): 0.769, 0.391, 0.293